Calculated positions (bohr), relaxed molecules. Atoms in the order of the SMILES, hydrogens last

**C[C@@H](CCC#N)OC(=O)CCCl**

24
C[C@@H](CCC#N)OC(=O)CCCl
C -1.932 -2.520 -4.530
C -1.671 -0.556 -2.473
C -4.003 -0.437 -0.802
C -3.917 1.572 1.283
C -2.253 0.900 3.389
N -0.930 0.359 5.041
O 0.487 -1.285 -0.975
C 2.014 0.571 -0.151
O 1.696 2.782 -0.603
C 4.152 -0.492 1.391
C 5.421 1.563 2.920
Cl 8.083 0.292 4.555
H -3.543 -2.081 -5.734
H -0.239 -2.564 -5.695
H -2.211 -4.385 -3.709
H -1.286 1.302 -3.274
H -5.610 -0.007 -2.021
H -4.338 -2.297 0.025
H -3.275 3.375 0.524
H -5.803 1.847 2.060
H 5.499 -1.370 0.098
H 3.414 -1.970 2.613
H 6.103 3.082 1.727
H 4.145 2.320 4.335

Bonds of each atom but hydrogen, with their lengths:
C1: C2 2.856, H13 2.059, H14 2.056, H15 2.057
C2: C1 2.856, C3 2.871, O7 2.726, H16 2.060
C3: C2 2.871, C4 2.897, H17 2.062, H18 2.063
C4: C3 2.897, C5 2.767, H19 2.059, H20 2.058
C5: C4 2.767, N6 2.185
N6: C5 2.185
O7: C2 2.726, C8 2.541
C8: O7 2.541, O9 2.279, C10 2.842
O9: C8 2.279
C10: C8 2.842, C11 2.859, H21 2.063, H22 2.055
C11: C10 2.859, Cl12 3.373, H23 2.048, H24 2.050
Cl12: C11 3.373

Double bond: C8=O9
Triple bond: C5#N6

C2 [C@@H]: H16, C3, O7 clockwise seen from C1

**N#Cc1ccc(-c2cc(-c3ccco3)[nH]n2)cc1**

27
N#Cc1ccc(-c2cc(-c3ccco3)[nH]n2)cc1
N -5.765 -2.835 11.808
C -4.963 -2.445 9.808
C -3.962 -1.957 7.339
C -1.637 -0.739 7.083
C -0.674 -0.270 4.691
C -2.006 -1.002 2.533
C -0.984 -0.504 0.007
C 1.314 0.683 -0.655
C 1.348 0.661 -3.263
C 3.163 1.575 -5.078
C 5.434 2.759 -4.873
C 6.300 3.162 -7.402
C 4.498 2.195 -8.939
O 2.561 1.214 -7.558
N -0.822 -0.481 -3.989
N -2.271 -1.207 -2.045
C -4.333 -2.219 2.813
C -5.309 -2.696 5.192
H -0.603 -0.171 8.748
H 1.128 0.673 4.512
H 2.745 1.446 0.567
H 6.367 3.277 -3.144
H 8.032 4.048 -7.988
H 4.305 2.057 -10.954
H -1.394 -0.807 -5.767
H -5.360 -2.783 1.142
H -7.107 -3.637 5.407

Bonds of each atom but hydrogen, with their lengths:
N1: C2 2.190
C2: N1 2.190, C3 2.709
C3: C2 2.709, C4 2.637, C18 2.640
C4: C3 2.637, C5 2.621, H19 2.041
C5: C4 2.621, C6 2.640, H20 2.042
C6: C5 2.640, C7 2.770, C17 2.641
C7: C6 2.770, C8 2.670, N16 2.522
C8: C7 2.670, C9 2.608, H21 2.031
C9: C8 2.608, C10 2.725, N15 2.557
C10: C9 2.725, C11 2.569, O14 2.577
C11: C10 2.569, C12 2.703, H22 2.032
C12: C11 2.703, C13 2.558, H23 2.032
C13: C12 2.558, O14 2.573, H24 2.029
O14: C10 2.577, C13 2.573
N15: C9 2.557, N16 2.531, H25 1.896
N16: C7 2.522, N15 2.531
C17: C6 2.641, C18 2.615, H26 2.041
C18: C3 2.640, C17 2.615, H27 2.041

Triple bond: N1#C2
Aromatic bonds: C3:C4, C3:C18, C4:C5, C5:C6, C6:C17, C7:C8, C7:N16, C8:C9, C9:N15, C10:C11, C10:O14, C11:C12, C12:C13, C13:O14, N15:N16, C17:C18